**Effects of one substituent (calculated, isolated molecules, 298.15 K, machine-learned potential, ±2 kJ/mol)**

Bond dissociation enthalpy:

substituent: molecule, product, bond dissociation enthalpy (kJ/mol)
methylthio: CSc1cscc1-c1ccccc1, CSc1cs[c]c1-c1ccccc1 + [H], 491
vinyl: C=Cc1cscc1-c1ccccc1, C=Cc1cs[c]c1-c1ccccc1 + [H], 493
hydroxymethyl: OCc1cscc1-c1ccccc1, OCc1cs[c]c1-c1ccccc1 + [H], 493
formyl: O=Cc1cscc1-c1ccccc1, O=Cc1cs[c]c1-c1ccccc1 + [H], 494
H: c1ccc(-c2ccsc2)cc1, [c]1sccc1-c1ccccc1 + [H], 493
cyano: N#Cc1cscc1-c1ccccc1, N#Cc1cs[c]c1-c1ccccc1 + [H], 496
acetoxy: CC(=O)Oc1cscc1-c1ccccc1, CC(=O)Oc1cs[c]c1-c1ccccc1 + [H], 493
hydroxy: Oc1cscc1-c1ccccc1, Oc1cs[c]c1-c1ccccc1 + [H], 493
ethyl: CCc1cscc1-c1ccccc1, CCc1cs[c]c1-c1ccccc1 + [H], 493
ethynyl: C#Cc1cscc1-c1ccccc1, C#Cc1cs[c]c1-c1ccccc1 + [H], 494
bromo: Brc1cscc1-c1ccccc1, Brc1cs[c]c1-c1ccccc1 + [H], 493
carbamoyl: NC(=O)c1cscc1-c1ccccc1, NC(=O)c1cs[c]c1-c1ccccc1 + [H], 493

Deprotonation enthalpy:

substituent: molecule, product, deprotonation enthalpy (kJ/mol)
hydroxymethyl: CSCNS(=O)(=O)CCO, CSC[N-]S(=O)(=O)CCO, 1402
bromo: CSCNS(=O)(=O)CBr, CSC[N-]S(=O)(=O)CBr, 1393
methylsulfonyl: CSCNS(=O)(=O)CS(C)(=O)=O, CSC[N-]S(=O)(=O)CS(C)(=O)=O, 1384
cyano: CSCNS(=O)(=O)CC#N, CSC[N-]S(=O)(=O)CC#N, 1376
methylthio: CSCNS(=O)(=O)CSC, CSC[N-]S(=O)(=O)CSC, 1413
ethynyl: C#CCS(=O)(=O)NCSC, C#CCS(=O)(=O)[N-]CSC, 1409
phenyl: CSCNS(=O)(=O)Cc1ccccc1, CSC[N-]S(=O)(=O)Cc1ccccc1, 1417
acetoxy: CSCNS(=O)(=O)COC(C)=O, CSC[N-]S(=O)(=O)COC(C)=O, 1406
trifluoromethyl: CSCNS(=O)(=O)CC(F)(F)F, CSC[N-]S(=O)(=O)CC(F)(F)F, 1389
formyl: CSCNS(=O)(=O)CC=O, CSC[N-]S(=O)(=O)CC=O, 1393
dimethylamino: CSCNS(=O)(=O)CN(C)C, CSC[N-]S(=O)(=O)CN(C)C, 1422
ethyl: CCCS(=O)(=O)NCSC, CCCS(=O)(=O)[N-]CSC, 1425

Esterification with methanol with CO:

substituent: molecule, product, reaction enthalpy (kJ/mol)
difluoromethyl: O=C(O)N(CO)C(F)F, COC(=O)N(CO)C(F)F + O, -20
H: O=C(O)NCO, COC(=O)NCO + O, -18
nitro: O=C(O)N(CO)[N+](=O)[O-], COC(=O)N(CO)[N+](=O)[O-] + O, -8
phenyl: O=C(O)N(CO)c1ccccc1, COC(=O)N(CO)c1ccccc1 + O, -19
dimethylphosphino: CP(C)N(CO)C(=O)O, COC(=O)N(CO)P(C)C + O, -20
2-furyl: O=C(O)N(CO)c1ccco1, COC(=O)N(CO)c1ccco1 + O, -13
cyano: N#CN(CO)C(=O)O, COC(=O)N(C#N)CO + O, -29